**Geometry, computed (isolated molecules, Å, at the energy minimum)**

CN[C@H]1CCC[C@H]1N, C6H14N2

22
C6H14N2
H 2.29 1.98 -0.28
H 0.90 2.81 -0.09
H 0.74 -2.33 0.24
H 1.01 -1.96 1.94
C -0.60 0.35 0.19
H -1.89 -0.36 -2.82
H -0.12 0.75 -1.72
H -1.38 1.08 0.44
C 0.79 0.87 0.57
H 2.01 -0.54 -0.47
C 0.72 -1.53 0.98
N 1.28 1.91 -0.34
C -0.69 -0.90 1.05
H -0.93 -0.62 2.08
H -2.42 -1.03 -1.28
C -1.94 -0.17 -1.75
H -1.47 -1.58 0.71
N -0.61 0.01 -1.22
H 2.53 -0.29 1.19
H 0.72 1.23 1.61
C 1.66 -0.38 0.55
H -2.60 0.70 -1.58

Rotational constants (GHz): 2.565, 1.919, 1.327

CN[C@H]1CCC[C@@H]1N, C6H14N2

22
C6H14N2
C 1.14 -0.11 -0.39
H -1.00 1.61 3.21
H -1.37 -1.09 -2.27
H 0.80 0.74 1.97
C -1.19 0.95 2.36
C 0.71 -0.85 -1.66
H 0.65 -1.92 -1.43
C -0.17 0.03 0.37
H -1.08 1.52 -0.83
H 3.08 -0.64 -0.01
H -2.07 1.32 1.84
H -0.44 -0.98 0.74
C -1.16 0.44 -0.71
H 1.99 -1.70 0.56
H 1.47 0.90 -0.64
N -0.05 0.97 1.46
H -0.64 0.40 -2.83
H -1.42 -0.05 2.74
C -0.68 -0.29 -1.99
H -2.19 0.21 -0.46
N 2.18 -0.71 0.44
H 1.43 -0.74 -2.47

Rotational constants (GHz): 2.826, 1.694, 1.141

CC(C)[C@H](N)CC1CCC1, C9H19N

29
C9H19N
N 1.44 -0.95 0.91
H -0.38 -1.22 3.08
H -1.94 -1.30 0.45
H 0.05 -3.30 1.62
H 1.07 3.63 -0.70
H 1.91 2.68 -2.85
C 0.74 1.39 -0.84
H -0.04 1.20 1.15
H -1.48 0.03 2.50
H -1.68 -3.55 1.42
C 0.48 2.87 -1.20
C -0.82 -3.02 1.01
H -2.09 -1.56 2.91
C -1.26 -1.03 2.46
H 1.79 1.25 -0.55
C 0.85 2.52 -2.66
H -0.65 -3.38 -0.00
C 0.56 1.04 -2.33
C 0.11 -0.78 0.32
H 0.17 -1.20 -0.70
H 1.69 -1.93 0.95
H -1.20 0.87 -0.12
H 0.27 2.98 -3.46
H -0.58 3.10 -1.11
C -1.03 -1.51 1.03
H 1.21 0.28 -2.77
H 1.45 -0.60 1.85
C -0.16 0.72 0.18
H -0.48 0.78 -2.54

Rotational constants (GHz): 2.849, 0.595, 0.573

C=Cc1nccc([N+](=O)[O-])n1, C6H5N3O2

16
C6H5N3O2
C 0.18 -0.32 0.87
H 0.82 -1.33 2.66
H -1.73 2.37 -0.96
C 1.66 -2.28 0.98
N -0.53 0.54 1.61
C -0.42 0.65 -1.06
H 1.75 -2.29 -0.10
O -0.96 1.57 -3.11
H 2.19 -3.03 1.55
C -1.20 1.49 0.96
H -1.77 2.18 1.57
C 0.92 -1.36 1.59
N 0.26 -0.30 -0.47
C -1.19 1.61 -0.42
N -0.33 0.68 -2.55
O 0.35 -0.17 -3.10

Rotational constants (GHz): 1.981, 0.888, 0.613

CC(C)(C)[C@H](O)/C=C\C(=O)S, C8H14O2S

25
C8H14O2S
H 0.17 2.61 1.18
H -1.50 2.95 0.70
H 0.03 -0.89 -1.75
H -2.42 0.01 0.45
C 0.96 -2.27 -0.53
C -0.18 1.87 -1.43
C -0.68 1.16 -0.18
H -1.16 1.68 1.87
C -2.06 0.54 -0.43
S 1.74 -4.43 0.90
H -2.78 1.32 -0.67
H 2.27 -4.37 2.13
C 1.55 -2.67 0.76
C 0.41 -1.07 -0.75
O 1.88 -1.91 1.65
H 0.80 2.30 -1.26
C 0.29 0.05 0.26
C -0.80 2.16 0.96
H -0.11 1.20 -2.29
H 0.99 -3.01 -1.32
H -0.09 -0.38 1.19
H -0.87 2.67 -1.70
H -2.05 -0.16 -1.27
H 2.05 -0.02 1.00
O 1.56 0.64 0.50

Rotational constants (GHz): 2.191, 0.433, 0.411

N#Cc1cc(C(=O)O)cc(C(F)F)c1C(=O)CC(F)(F)F, C12H6F5NO3

27
C12H6F5NO3
F -2.69 -1.17 -3.53
H -1.73 -2.13 -0.56
O 4.46 1.04 1.60
F -1.62 1.34 2.79
C 2.29 0.31 -0.04
H 3.29 0.16 -0.42
F -3.92 -1.43 -1.77
C -1.34 -0.14 -1.15
O -2.08 0.77 -1.45
C -0.28 0.72 0.96
C 2.11 0.85 1.22
H -2.25 1.65 0.94
O 3.04 1.72 3.21
C 1.38 -0.59 -2.11
H 3.89 1.92 3.63
N 1.53 -1.04 -3.17
H -0.72 -2.01 -1.99
C 1.18 -0.04 -0.80
C 3.33 1.20 2.00
H 0.70 1.48 2.71
C -0.12 0.17 -0.31
F -2.91 -3.12 -2.64
C -1.67 0.93 1.51
C -1.58 -1.58 -1.49
C 0.83 1.06 1.73
F -2.33 -0.26 1.48
C -2.79 -1.81 -2.37

Rotational constants (GHz): 0.525, 0.182, 0.144